**Acidities (computed, isolated molecules, 298.15 K, ±0.5 kcal/mol)**

**O=C(O)CCC(=O)OO**

ion formed	atom	deprotonation enthalpy (kcal/mol)
O=C([O-])CCC(=O)OO	O	327.1
O=C(O)CCC(=O)O[O-]	O	340.2
O=C(O)C[CH-]C(=O)OO	C	341.6
O=C(O)[CH-]CC(=O)OO	C	357.5

**CC(=O)CC(=O)OOC(C)=O**

ion formed	atom	deprotonation enthalpy (kcal/mol)
CC(=O)[CH-]C(=O)OOC(C)=O	C	332.0
[CH2-]C(=O)CC(=O)OOC(C)=O	C	360.3

**CC(=O)NCC(=O)OOC(C)=O**

ion formed	atom	deprotonation enthalpy (kcal/mol)
CC(=O)[N-]CC(=O)OOC(C)=O	N	344.5
CC(=O)N[CH-]C(=O)OOC(C)=O	C	349.5
[CH2-]C(=O)NCC(=O)OOC(C)=O	C	364.6